# Isomers, computed (gas phase, 298.15 K)

## C5H11NO2 (±0.18 kcal/mol)

{"isomer": "COO/C=C\\CCN", "delta_h_relative_to_the_lowest_isomer_listed_kcal_per_mol": 0.0}
{"isomer": "COO/C=C/CCN", "delta_h_relative_to_the_lowest_isomer_listed_kcal_per_mol": 0.0}

## C4H11N3O (±0.18 kcal/mol)

{"isomer": "N[C@@H]1CN[C@@H](NO)C1", "delta_h_relative_to_the_lowest_isomer_listed_kcal_per_mol": 1.5}
{"isomer": "N[C@@H]1CN[C@H](NO)C1", "delta_h_relative_to_the_lowest_isomer_listed_kcal_per_mol": 0.0}

## C16H22N2O3S (±0.9 kcal/mol)

{"isomer": "C=Cc1ccc(S(=O)(=O)[C@@H]2OCC[C@H]3CCNCC[C@@H]32)nc1", "delta_h_relative_to_the_lowest_isomer_listed_kcal_per_mol": 51.6}
{"isomer": "NC[C@@H]1CC[C@@H](OC(=O)c2cccnc2)[C@@H]2CCOC[C@@]12S", "delta_h_relative_to_the_lowest_isomer_listed_kcal_per_mol": 7.7}
{"isomer": "CS(=O)(=O)[C@@]12CCC[C@@H](C(=O)Nc3ccccc3)[C@@H]1CCN2", "delta_h_relative_to_the_lowest_isomer_listed_kcal_per_mol": 0.0}
{"isomer": "O=S(=O)(Nc1cccc2c1CC2)[C@@H]1CNC[C@@H]2OCC[C@H]2C1", "delta_h_relative_to_the_lowest_isomer_listed_kcal_per_mol": 48.4}
{"isomer": "O=C(N[C@@]12CCC[C@@]13CCCCO[C@H]3SCC2)c1ccno1", "delta_h_relative_to_the_lowest_isomer_listed_kcal_per_mol": 38.2}
{"isomer": "O=C(C[C@@H]1CSCO[C@@H]1/N=N/c1ccoc1)C1CCCCC1", "delta_h_relative_to_the_lowest_isomer_listed_kcal_per_mol": 60.1}

## C9H16O4S (±0.2 kcal/mol)

{"isomer": "CS(=O)(=O)[C@H]1CC[C@@H](CC(=O)O)CC1", "delta_h_relative_to_the_lowest_isomer_listed_kcal_per_mol": 1.3}
{"isomer": "CS(=O)(=O)[C@H]1CC[C@H](CC(=O)O)CC1", "delta_h_relative_to_the_lowest_isomer_listed_kcal_per_mol": 0.0}

## C12H21Cl2NO (±0.3 kcal/mol)

{"isomer": "CCO[C@@H]1[C@@H]2[C@@H](CC[C@H]1N)C[C@H](Cl)C[C@@H]2Cl", "delta_h_relative_to_the_lowest_isomer_listed_kcal_per_mol": 2.6}
{"isomer": "CCO[C@@H]1[C@@H]2[C@@H](CC[C@@H]1N)C[C@@H](Cl)C[C@H]2Cl", "delta_h_relative_to_the_lowest_isomer_listed_kcal_per_mol": 2.3}
{"isomer": "CCO[C@@H]1[C@@H]2[C@@H](CC[C@@H]1N)C[C@H](Cl)C[C@H]2Cl", "delta_h_relative_to_the_lowest_isomer_listed_kcal_per_mol": 0.0}
{"isomer": "CCO[C@@H]1[C@@H]2[C@@H](CC[C@H]1N)C[C@@H](Cl)C[C@H]2Cl", "delta_h_relative_to_the_lowest_isomer_listed_kcal_per_mol": 0.4}

## C7H9BO4 (±0.2 kcal/mol)

{"isomer": "OB(O)[C@@H](O)/C=C/c1ccco1", "delta_h_relative_to_the_lowest_isomer_listed_kcal_per_mol": 0.0}
{"isomer": "OB(O)[C@@H](O)/C=C\\c1ccco1", "delta_h_relative_to_the_lowest_isomer_listed_kcal_per_mol": 1.4}